# Computed tautomeric equilibria (isolated molecules, 298.15 K, machine-learned potential, ±1.9 kJ/mol)

tautomer A	tautomer B	ΔH (A to B) (kJ/mol)	ΔG (A to B) (kJ/mol)	B at equilibrium (%)
CC(=CO)CS(C)(=O)=O	CC(C=O)CS(C)(=O)=O	-13	-17	>99
CC(CBr)=C(O)O	CC(CBr)C(=O)O	-91	-90	>99
CC(CBr)=C(N)O	CC(CBr)C(N)=O	-85	-84	>99
CC(CBr)C(=N)O	CC(CBr)C(N)=O	-51	-52	>99
CC(CC#N)=C(N)O	CC(CC#N)C(N)=O	-97	-98	>99
CC(CC#N)C(=N)O	CC(CC#N)C(N)=O	-50	-54	>99
CC(CC(=O)O)=C(O)OO	CC(CC(=O)O)C(=O)OO	-105	-104	>99
CC(C=C(O)O)C(=O)OO	CC(CC(=O)O)C(=O)OO	-95	-98	>99
CC(C=C(O)O)=C(O)OO	CC(CC(=O)O)C(=O)OO	-188	-186	>99
CC(C=C(O)O)C(C)(C)C	CC(CC(=O)O)C(C)(C)C	-104	-103	>99
CC(C=C(O)O)C(F)(F)F	CC(CC(=O)O)C(F)(F)F	-105	-106	>99
CC(C=C(O)O)N(C)C	CC(CC(=O)O)N(C)C	-85	-86	>99
CC(C=C(O)O)OP(=O)(O)O	CC(CC(=O)O)OP(=O)(O)O	-83	-85	>99
CC(C=C(O)O)OS(C)(=O)=O	CC(CC(=O)O)OS(C)(=O)=O	-85	-86	>99
CC(C=C(O)O)S(C)(=O)=O	CC(CC(=O)O)S(C)(=O)=O	-74	-78	>99
CC(CC(C)(C)C)C(=N)O	CC(CC(C)(C)C)C(N)=O	-50	-53	>99
CC(CC(C)(C)C)=C(N)O	CC(CC(C)(C)C)C(N)=O	-95	-95	>99